Reaction energies (calculated, isolated molecules, 298.15 K, ±3 kJ/mol)

reaction	ΔH (kJ/mol)
C#CCC(=O)OCCC + [H][H] -> C=CCC(=O)OCCC	-177
C#CCC(=O)OCCC + ClCl -> C#CC(Cl)C(=O)OCCC + Cl	-95
C#CCC(=O)OCCC + ClCl -> C#CCC(=O)OCC(C)Cl + Cl	-127
C#CCC(=O)OCCC + O -> C#CCC(=O)O + CCCO	21
O=C(O)c1ccc(Cl)[nH]1 + CN -> CNC(=O)c1ccc(Cl)[nH]1 + O	-29
O=C(O)c1ccc(Cl)[nH]1 + CO -> COC(=O)c1ccc(Cl)[nH]1 + O	-20
O=C(O)c1ccc(Cl)[nH]1 + C -> Cc1ccc(Cl)[nH]1 + O=CO	52
O=C(O)c1ccc(Cl)[nH]1 + ClCl -> O=C(O)c1cc(Cl)c(Cl)[nH]1 + Cl	-108
COC(=O)c1ccc(OC)nn1 + O[N+](=O)[O-] -> COC(=O)c1nnc(OC)cc1[N+](=O)[O-] + O	-83
COC(=O)c1ccc(OC)nn1 + C -> COC=O + COc1ccc(C)nn1	23
COC(=O)c1ccc(OC)nn1 + ClCl -> COc1ccc(C(=O)OCCl)nn1 + Cl	-116
COC(=O)c1ccc(OC)nn1 + ClCl -> COC(=O)c1cc(Cl)c(OC)nn1 + Cl	-112
Clc1ccccc1-c1ccccc1 + ClCl -> Clc1ccc(-c2ccccc2Cl)cc1 + Cl	-123
Clc1ccccc1-c1ccccc1 + ClCl -> Clc1ccc(-c2ccccc2)c(Cl)c1 + Cl	-120
Clc1ccccc1-c1ccccc1 + O[N+](=O)[O-] -> O=[N+]([O-])c1ccc(-c2ccccc2Cl)cc1 + O	-128
Clc1ccccc1-c1ccccc1 + O[N+](=O)[O-] -> O=[N+]([O-])c1ccc(-c2ccccc2)c(Cl)c1 + O	-123
CC(=O)COC(=O)c1cccc(O)c1 + O -> CC(=O)CO + O=C(O)c1cccc(O)c1	2
CC(=O)COC(=O)c1cccc(O)c1 + [H][H] -> CC(O)COC(=O)c1cccc(O)c1	-70
CC(=O)COC(=O)c1cccc(O)c1 + C#N -> CC(O)(C#N)COC(=O)c1cccc(O)c1	-52
CC(=O)COC(=O)c1cccc(O)c1 + C -> CC=O + CCOC(=O)c1cccc(O)c1	27
C#Cc1cc(CN)on1 + C -> C#Cc1cc(C)on1 + CN	13
C#Cc1cc(CN)on1 + C -> C#C + Cc1cc(CN)on1	14
C#Cc1cc(CN)on1 + [H][H] -> C=Cc1cc(CN)on1	-187
C#Cc1cc(CN)on1 + O[N+](=O)[O-] -> C#Cc1noc(CN)c1[N+](=O)[O-] + O	-98
CCOC(=O)OCS(C)=O + ClCl -> CCOC(=O)OCS(=O)CCl + Cl	-101
CCOC(=O)OCS(C)=O + ClCl -> CCOC(=O)OC(Cl)S(C)=O + Cl	-118
CCOC(=O)OCS(C)=O + O -> CCOC(=O)O + CS(=O)CO	-9
CCOC(=O)OCS(C)=O + C -> CC + COC(=O)OCS(C)=O	24
CSc1cc(F)nc(Cl)c1 + O[N+](=O)[O-] -> CSc1cc(F)nc(Cl)c1[N+](=O)[O-] + O	-72
CSc1cc(F)nc(Cl)c1 + ClCl -> CSc1cc(Cl)nc(F)c1Cl + Cl	-93
CSc1cc(F)nc(Cl)c1 + ClCl -> Fc1cc(SCCl)cc(Cl)n1 + Cl	-98
CSc1cc(F)nc(Cl)c1 + OO -> CS(=O)c1cc(F)nc(Cl)c1 + O	-198